## Calculated enthalpies of isomers (isolated molecules, 298.15 K)

### C12H16O (±0.01 eV)

| isomer | enthalpy above the lowest of these (eV) |
| --- | --- |
| Cc1ccc([C@H]2CC[C@H](O)C2)cc1 | 0.025 |
| Cc1ccc([C@H]2CC[C@@H](O)C2)cc1 | 0.000 |

### C8H12O3 (±0.009 eV)

| isomer | enthalpy above the lowest of these (eV) |
| --- | --- |
| O=C(O)[C@H]1C[C@@H](C2CC2)CO1 | 0.011 |
| O=C(O)[C@H]1C[C@H](C2CC2)CO1 | 0.000 |

### C2H7N3S2 (±0.014 eV)

| isomer | enthalpy above the lowest of these (eV) |
| --- | --- |
| CSNC(=S)NN | 0.785 |
| NCNC(=S)NS | 0.000 |

### C13H20N4O5S (±0.014 eV)

| isomer | enthalpy above the lowest of these (eV) |
| --- | --- |
| N[C@H]([C@H]1[C@@H]2SC[C@@H](C=O)[C@H]2[C@]1(O)CO)[C@H](Cc1ncno1)NO | 0.947 |
| N[C@H]([C@@H]1[C@H]2SC[C@@H](C=O)[C@H]2[C@]1(O)CO)[C@@H](Cc1ncno1)NO | 0.031 |
| N[C@H]([C@H]1[C@H]2SC[C@H](C=O)[C@H]2[C@]1(O)CO)[C@H](Cc1ncno1)NO | 0.000 |
| N[C@H]([C@@H]1[C@H]2SC[C@@H](C=O)[C@H]2[C@@]1(O)CO)[C@@H](Cc1ncno1)NO | 0.157 |

### C15H21ClN4O2S (±0.014 eV)

| isomer | enthalpy above the lowest of these (eV) |
| --- | --- |
| O=C(N[C@H]1CCCc2sc(Cl)nc2N1)[C@H]1C[C@H]2CCCO[C@H]2N1 | 0.000 |
| O=C(N[C@H]1CCCc2sc(Cl)nc2N1)[C@@H]1C[C@H]2CCCO[C@H]2N1 | 0.138 |
| O=C(N[C@H]1CCCc2sc(Cl)nc2N1)[C@H]1C[C@@H]2CCCO[C@H]2N1 | 0.161 |
| O=C(N[C@H]1CCCc2sc(Cl)nc2N1)[C@@H]1C[C@H]2CCCO[C@@H]2N1 | 0.451 |

### C6H10O4S (±0.009 eV)

| isomer | enthalpy above the lowest of these (eV) |
| --- | --- |
| C[S@](=O)/C(O)=C/C(=O)CCO | 0.000 |
| C[S@](=O)/C(O)=C\C(=O)CCO | 0.003 |

### C6H9FN2 (±0.008 eV)

| isomer | enthalpy above the lowest of these (eV) |
| --- | --- |
| N#C[C@H]1CCC[C@@H](F)N1 | 0.000 |
| N#C[C@H]1CCC[C@H](F)N1 | 0.001 |

### C9H9NOS (±0.02 eV)

| isomer | enthalpy above the lowest of these (eV) |
| --- | --- |
| C#CCC/C(=N\O)c1cccs1 | 2.288 |
| CC#C/C(Cc1cccs1)=N\O | 2.231 |
| CSCC(=C=O)c1ccncc1 | 0.000 |
| C[S@](=O)[C@@H]1C=C1c1ccncc1 | 2.134 |
| CC(=O)NC#CCc1cccs1 | 0.598 |